Geometry, computed (gas phase, Å, at the energy minimum)

34
C8H19ClN2O2SSi
H -2.3140 3.8740 0.0501
H -0.4852 0.6177 1.9114
O 3.3128 -3.5433 0.2674
C 1.4343 -1.7524 0.5714
H -1.5514 1.0968 -3.1314
N 0.9868 -0.8108 1.5841
H 1.9511 -4.1190 2.3992
H 0.7579 1.3462 -0.0942
H -0.5540 3.7825 0.0307
C -0.2152 -0.0996 1.1360
C 1.7024 -1.1269 -0.7931
Si -1.5664 1.6371 -0.7096
H 2.5256 -0.4131 -0.7002
S 2.9211 -2.5296 1.1903
H 0.6925 -2.5483 0.4744
H -1.4653 3.0358 1.3430
H -0.5436 2.5106 -2.7976
H 0.6862 0.1493 -2.1991
H 1.9882 -1.8890 -1.5161
H -3.2790 -0.1579 -0.8433
Cl -0.8141 -1.5655 -1.7137
H -3.2226 0.5386 0.7779
N 2.4897 -3.2824 2.5714
H 1.7361 -0.1416 1.7364
C -1.4768 2.0081 -2.5368
C -3.1645 0.7712 -0.2867
H -2.2963 2.6655 -2.8313
C -0.0490 0.6071 -0.2132
H -4.0099 1.4188 -0.5264
H 2.0418 -2.6494 3.2208
C -1.4627 3.2275 0.2685
C 0.4695 -0.3668 -1.2671
H -1.0258 -0.8280 1.0739
O 3.7999 -1.4634 1.5531
SMILES: C[Si](C)(C)[C@H]1CN[C@H](S(N)(=O)=O)C[C@H]1Cl

34
C8H19ClN2O2SSi
H -2.5913 3.3703 0.1896
C -0.3987 -0.0026 0.3991
C -0.4310 -0.6488 -0.9875
H -0.8854 3.2847 0.6222
H -3.2269 0.2807 -1.3035
H 2.1558 -0.8869 1.0066
H -3.3735 1.5334 2.6695
C 0.9100 0.7709 0.5148
H 3.0396 0.4738 0.2887
H -1.6646 1.6043 3.1154
H 2.4166 -3.4983 -0.3067
O 2.9641 -2.4775 -2.7422
H -0.3729 -0.8092 1.1411
H -2.4641 0.0454 2.9188
Cl 1.0979 1.4974 2.1482
Si -1.9608 1.0449 0.7129
N 0.7400 -1.5011 -1.2061
H -3.5463 -0.7672 0.0805
H 0.6854 -1.9339 -2.1213
H -0.4976 0.1400 -1.7538
C 1.9717 -0.7439 -1.1284
H -1.4227 2.7807 -0.9852
C -3.3828 0.2680 -0.2241
N 3.3093 -3.0284 -0.3720
O 4.5423 -1.1400 -1.3450
H 2.0649 0.0275 -1.9088
H -4.3022 0.8185 -0.0176
C -1.6815 2.7785 0.0754
S 3.3222 -1.8586 -1.5066
H -1.3158 -1.2743 -1.0881
C -2.4001 1.0611 2.5251
H 3.6716 -2.7201 0.5181
H 0.9063 1.6186 -0.1722
C 2.1205 -0.1077 0.2431
SMILES: C[Si](C)(C)[C@H]1CN[C@H](S(N)(=O)=O)C[C@@H]1Cl

34
C8H19ClN2O2SSi
H -1.1251 0.5995 3.1464
H -1.0313 0.4102 -3.4636
H 1.3127 0.1164 -1.3098
C 1.1043 -0.7126 0.5956
H 2.2820 -0.0903 2.3059
H -2.4845 -1.6981 -0.0484
H -3.0350 -1.8617 -1.7193
Cl -0.1444 -1.3901 1.7265
H 0.4106 3.0732 0.3793
H 1.1028 -2.9913 -1.9952
H -1.6307 2.2147 3.1784
S 0.5526 2.0686 2.9941
O 0.4360 3.4977 3.0275
N -0.9875 1.5362 2.7940
H 0.0670 -3.4000 -0.6218
N 0.7851 2.1423 0.2553
H 1.6955 -1.5873 0.3350
C 1.9947 0.2819 1.3247
C 1.4461 1.7018 1.4481
C 0.0742 -2.9839 -1.6299
H -2.8246 -0.2618 -1.0151
H 2.9017 0.3659 0.7210
C -0.6297 -0.6033 -3.4144
H 2.2992 2.3607 1.6343
C 0.4641 -0.1104 -0.6480
H -0.5055 -3.6517 -2.2692
Si -0.6483 -1.2624 -1.6647
H 0.3818 -0.5813 -3.8226
C -0.1995 1.2197 -0.3123
O 1.2124 1.3641 4.0507
C -2.4099 -1.2705 -1.0471
H -1.2393 -1.2286 -4.0686
H -1.0479 1.0484 0.3561
H -0.5795 1.6838 -1.2229
SMILES: C[Si](C)(C)[C@H]1CN[C@@H](S(N)(=O)=O)C[C@H]1Cl

34
C8H19ClN2O2SSi
C 0.4621 0.9897 -0.6342
H 1.7977 -0.7545 1.9175
N -1.9812 3.8041 1.3622
C 0.6186 -3.3095 0.1938
H 3.1604 -1.7532 1.4143
O -3.1510 1.7189 2.0807
H -3.1185 0.0121 0.1771
Cl 1.8524 1.4029 -1.7032
H -1.1811 4.2374 1.8000
H -0.3740 2.9762 -0.7712
H -0.2307 -0.6251 -1.8436
H 0.0293 -3.1881 1.1031
H 3.0957 -1.2088 -2.1172
H 0.8174 1.1725 0.3765
H -0.0367 -3.7105 -0.5815
H -0.8865 1.8652 -2.0397
C -1.1911 -0.7000 0.0619
C -0.6700 1.9475 -0.9740
H -1.5644 -1.7100 -0.0952
O -0.6617 1.8341 2.1101
C 0.0555 -0.4699 -0.7967
C 2.4321 -1.0175 1.0690
H -2.8583 4.1703 1.7040
H 3.2091 -2.8877 -1.5751
H 1.9197 -2.3991 -2.6724
H 1.3847 -4.0605 0.3948
C 2.5160 -2.0796 -1.8163
H -2.7815 2.1943 -0.6347
H 2.9787 -0.1238 0.7662
Si 1.4286 -1.7101 -0.3456
C -1.9546 1.6090 -0.2290
S -1.9181 2.1641 1.5031
H -0.9319 -0.6051 1.1247
N -2.2667 0.2148 -0.3295
SMILES: C[Si](C)(C)[C@H]1CN[C@@H](S(N)(=O)=O)C[C@@H]1Cl

23
C6H15NSi
H 1.2441 -0.4913 2.6297
H 0.6844 1.2799 -1.8747
H -0.8569 2.5642 0.5252
H -1.4173 -0.8677 1.1689
H 2.0907 -1.2445 1.2785
H -1.7258 -1.8223 -2.4081
C -0.6037 -1.9371 -0.6201
Si 0.5190 0.4985 0.4704
C -1.8801 -0.3023 -0.9464
N -1.1438 -1.2487 -1.8130
H -2.9114 -0.6038 -0.7400
H 2.2099 1.5198 -1.0148
H 1.7524 -0.0847 -1.5984
H -0.6184 1.9283 2.1527
C 1.7179 -0.2951 1.6665
C -0.1300 2.0972 1.1918
C 1.3714 0.8352 -1.1545
H 0.6788 2.8120 1.3506
H 0.4396 -2.2436 -0.7156
H -1.8800 0.7276 -1.3085
H -1.1970 -2.7995 -0.3012
C -0.9236 -0.6716 0.2162
H 2.5798 0.3496 1.8449
SMILES: C[Si](C)(C)C1CNC1

27
C8H17NSi
H -1.6886 -0.1131 1.7630
C -1.7680 -0.8685 0.9796
H -2.4157 -0.4616 0.2029
H 1.6794 -0.0326 -0.8708
Si -0.0861 -1.2824 0.2870
H 1.5210 2.8553 -1.0209
H -0.9242 -2.3143 -1.8189
H -0.7425 0.1220 -2.1672
C 1.1344 2.7702 -0.0148
H -1.3263 2.5486 -1.5869
H -0.9008 2.8299 0.9385
H 2.0370 -2.1070 1.2839
H 1.5429 3.4771 0.6924
H 0.5061 1.3478 -2.3523
H 0.6400 -2.8268 2.0818
C -0.2379 -2.6086 -1.0240
H 0.7288 -2.8286 -1.4799
N -1.0392 1.8176 -0.9491
H 1.1151 -1.1758 2.4640
H 1.0271 1.1795 1.5439
C 0.7898 1.3944 0.5115
H -2.2456 -1.7514 1.4078
H -0.6172 -3.5350 -0.5891
C -0.1502 0.8602 -1.6242
C -0.3048 2.3542 0.1738
C 1.0312 -1.9020 1.6543
C 0.6943 0.2510 -0.4862
SMILES: C[Si](C)(C)[C@H]1CN[C@@H]2C[C@@H]21